Calculated positions (Å), relaxed positions (Å), forces (eV/Å, ±0.009) and work on the way back, half of force times distance (eV), distorted molecules. Atoms in the order of the SMILES, hydrogens last

## C=C[C@@H](OC/C=C\N(C)C)c1cccs1

atom  x (Å)   y (Å)   z (Å)   x0 (Å)  y0 (Å)  z0 (Å)  Fx (eV/Å)  Fy (eV/Å)  Fz (eV/Å)  work (eV)
C1    0.096   -3.863  -1.975  0.108   -3.894  -1.981  1.206      -3.201     -1.252     0.061
C2    -0.009  -2.552  -2.123  -0.073  -2.586  -2.143  -0.433     -3.040     -2.877     0.094
C3    -0.208  -1.633  -1.102  -0.210  -1.595  -1.023  -0.411     3.512      3.390      0.201
O4    -0.096  -2.211  0.149   -0.134  -2.288  0.201   0.381      -2.073     1.588      0.114
C5    -0.217  -1.454  1.382   -0.286  -1.460  1.362   -2.752     -0.805     -0.843     0.106
C6    -1.615  -0.739  1.323   -1.577  -0.706  1.345   5.071      3.564      1.079      0.167
C7    -1.819  0.615   1.422   -1.825  0.618   1.409   1.320      -1.231     0.130      -0.007
N8    -0.982  1.690   1.713   -1.023  1.700   1.693   -1.926     0.790      -0.942     0.053
C9    0.426   1.596   1.988   0.374   1.560   2.031   -3.008     -2.162     1.511      0.150
C10   -1.404  2.943   1.059   -1.369  2.950   1.052   1.104      0.461      -0.519     0.023
C11   0.764   -0.534  -1.184  0.822   -0.505  -1.144  2.714      1.705      0.010      0.104
C12   0.613   0.774   -1.560  0.626   0.782   -1.563  -0.499     0.740      -0.708     0.001
C13   1.832   1.571   -1.628  1.825   1.547   -1.592  1.061      -4.557     2.267      0.092
C14   2.951   0.781   -1.130  2.906   0.822   -1.180  -2.299     2.181      -1.594     0.136
S15   2.487   -0.830  -0.729  2.478   -0.788  -0.777  -0.948     0.676      -0.651     0.034
H16   0.277   -4.637  -2.898  0.202   -4.546  -2.837  -0.637     2.302      2.259      0.198
H17   0.183   -4.344  -0.984  0.165   -4.328  -0.994  -0.206     0.483      -0.657     0.009
H18   -0.108  -2.184  -3.123  -0.123  -2.153  -3.135  0.171      0.422      -0.415     0.008
H19   -1.164  -1.119  -1.151  -1.183  -1.095  -1.113  -0.634     0.012      -0.423     -0.002
H20   -0.272  -2.231  2.185   -0.258  -2.173  2.186   0.254      0.490      -0.804     0.016
H21   0.675   -0.872  1.521   0.579   -0.809  1.448   -0.020     0.587      0.047      0.018
H22   -2.442  -1.293  1.238   -2.456  -1.326  1.215   -2.741     -2.281     -0.393     0.061
H23   -2.827  0.918   1.296   -2.859  0.919   1.274   -0.833     0.434      -0.076     0.014
H24   0.727   2.469   2.416   0.713   2.500   2.467   0.849      2.422      1.318      0.065
H25   0.977   1.411   1.159   1.011   1.335   1.168   1.906      -0.808     -2.613     0.051
H26   0.457   0.788   2.710   0.493   0.777   2.777   0.784      -0.066     0.139      0.019
H27   -1.014  3.810   1.633   -1.008  3.782   1.655   -0.425     -0.529     -0.011     0.006
H28   -0.855  3.063   0.052   -0.933  3.039   0.050   -1.215     -0.299     0.982      0.050
H29   -2.520  3.022   0.983   -2.450  3.027   0.963   1.182      -0.180     -0.126     0.042
H30   -0.406  1.160   -1.847  -0.349  1.162   -1.832  1.258      -0.378     0.317      0.038
H31   1.886   2.591   -1.810  1.881   2.582   -1.892  0.119      1.558      -0.538     0.015
H32   3.962   1.205   -1.155  3.929   1.148   -1.089  -0.395     -0.727     0.405      0.041

Sum of the work: 1.976 eV. Energy above the relaxed shape: 1.992 eV

## N#C[C@H]1C=C[C@@H](N)C=C1

atom  x (Å)   y (Å)   z (Å)   x0 (Å)  y0 (Å)  z0 (Å)  Fx (eV/Å)  Fy (eV/Å)  Fz (eV/Å)  work (eV)
N1    1.853   3.362   -0.094  1.800   3.232   0.157   0.518      4.413      0.648      -0.219
C2    1.864   2.252   -0.271  1.623   2.124   -0.124  -2.603     -6.626     -0.758     0.682
C3    1.461   0.716   -0.514  1.395   0.715   -0.482  -6.131     2.216      3.619      0.259
C4    1.324   -0.080  0.791   1.329   -0.131  0.762   1.502      0.199      -1.633     0.022
C5    0.400   -1.032  1.027   0.315   -0.951  1.029   -1.292     5.151      -5.192     0.258
C6    -0.928  -0.996  0.144   -0.896  -1.111  0.163   1.802      -10.359    8.569      0.706
N7    -2.101  -0.867  1.048   -2.084  -0.867  0.989   -2.480     -3.275     -5.140     0.131
C8    -0.707  -0.444  -1.016  -0.832  -0.241  -1.060  -11.763    -2.665     -4.585     0.566
C9    0.068   0.378   -1.303  0.167   0.591   -1.344  13.785     15.514     -5.918     2.456
H10   2.212   0.510   -1.085  2.268   0.413   -1.070  4.449      -2.499     -3.329     0.221
H11   2.228   0.069   1.345   2.162   -0.047  1.446   0.098      -0.445     1.030      0.075
H12   0.493   -1.440  1.902   0.319   -1.533  1.941   -0.223     -2.993     4.670      0.250
H13   -0.952  -2.176  -0.121  -0.958  -2.157  -0.151  -0.309     1.904      0.653      0.009
H14   -2.325  0.044   1.051   -2.129  0.116   1.232   -0.229     4.953      1.163      0.261
H15   -2.987  -0.964  0.204   -2.925  -1.082  0.469   2.620      -0.694     2.927      0.510
H16   -1.601  -0.262  -1.718  -1.684  -0.291  -1.729  0.646      -1.323     0.929      -0.013
H17   0.043   1.313   -2.241  0.130   1.219   -2.226  -0.388     -3.469     2.344      0.164

Sum of the work: 6.337 eV. Energy above the relaxed shape: 6.540 eV

## CC(=O)NNCC(=O)O

atom  x (Å)   y (Å)   z (Å)   x0 (Å)  y0 (Å)  z0 (Å)  Fx (eV/Å)  Fy (eV/Å)  Fz (eV/Å)  work (eV)
C1    -1.601  2.175   -0.528  -1.601  2.175   -0.528  -0.010     -0.015     -0.004     0.000
C2    -1.082  1.151   0.445   -1.082  1.151   0.445   0.040      0.072      -0.095     0.000
O3    -1.794  0.575   1.252   -1.794  0.575   1.252   -0.009     -0.027     0.032      0.000
N4    0.252   0.913   0.381   0.252   0.913   0.381   1.996      1.297      -2.273     0.000
N5    0.853   -0.062  1.186   0.853   -0.062  1.186   0.018      0.033      -0.089     0.000
C6    0.598   -1.396  0.666   0.598   -1.396  0.666   -0.003     -0.005     -0.029     0.000
C7    1.355   -1.610  -0.619  1.355   -1.610  -0.619  0.021      0.016      -0.008     0.000
O8    1.960   -0.772  -1.233  1.960   -0.772  -1.233  -0.009     -0.029     0.005      0.000
O9    1.251   -2.888  -1.029  1.251   -2.888  -1.029  0.015      0.009      -0.006     0.000
H10   -2.279  1.678   -1.219  -2.279  1.678   -1.219  -0.004     0.001      -0.006     0.000
H11   -2.171  2.921   0.020   -2.171  2.921   0.020   0.008      0.007      0.009      0.000
H12   -0.808  2.661   -1.091  -0.808  2.661   -1.091  -0.015     0.003      0.004      0.000
H13   0.906   1.347   -0.397  0.846   1.307   -0.326  -2.027     -1.379     2.412      0.174
H14   0.404   0.016   2.090   0.404   0.016   2.090   -0.017     0.013      0.031      0.000
H15   -0.463  -1.589  0.471   -0.463  -1.589  0.471   0.010      0.002      0.005      0.000
H16   0.941   -2.129  1.395   0.941   -2.129  1.395   -0.003     0.002      -0.002     0.000
H17   1.738   -2.949  -1.861  1.738   -2.949  -1.861  -0.012     -0.001     0.014      0.000

Sum of the work: 0.174 eV. Energy above the relaxed shape: 0.194 eV